Tautomers (calculated, gas phase, 298.15 K, ±0.02 eV)

| tautomer A | tautomer B | ΔH (A to B) (eV) | ΔG (A to B) (eV) | B at equilibrium (%) |
| --- | --- | --- | --- | --- |
| NCN1CCC(=[N+]([O-])O)CC1 | NCN1CCC([N+](=O)[O-])CC1 | -0.511 | -0.508 | >99 |
| NN1CCC(=C(O)O)CC1 | NN1CCC(C(=O)O)CC1 | -1.113 | -1.083 | >99 |
| NN1CCC(=CO)CC1 | NN1CCC(C=O)CC1 | -0.342 | -0.347 | >99 |
| NN1CCC(=[N+]([O-])O)CC1 | NN1CCC([N+](=O)[O-])CC1 | -0.510 | -0.503 | >99 |
| OC(O)=C1CCN(Br)CC1 | O=C(O)C1CCN(Br)CC1 | -1.104 | -1.082 | >99 |
| O=C(O)N1CCC(=C(O)O)CC1 | O=C(O)C1CCN(C(=O)O)CC1 | -1.093 | -1.065 | >99 |
| OC(O)=C1CCN(C(F)(F)F)CC1 | O=C(O)C1CCN(C(F)(F)F)CC1 | -1.103 | -1.078 | >99 |
| OCN1CCC(=C(O)O)CC1 | O=C(O)C1CCN(CO)CC1 | -1.111 | -1.086 | >99 |
| OC(O)=C1CCN(F)CC1 | O=C(O)C1CCN(F)CC1 | -1.101 | -1.070 | >99 |
| OC(O)=C1CCN(O)CC1 | O=C(O)C1CCN(O)CC1 | -1.118 | -1.085 | >99 |
| OC(O)=C1CCN(S)CC1 | O=C(O)C1CCN(S)CC1 | -1.108 | -1.083 | >99 |
| O=[N+]([O-])N1CCC(=C(O)O)CC1 | O=C(O)C1CCN([N+](=O)[O-])CC1 | -1.113 | -1.060 | >99 |